**Geometry and vibrations (computed, gas phase, Å, at the energy minimum)**

C[P@@](CCl)N1C[C@@H](C(=O)O)[C@@H]2NCC[C@@]2(NC(=O)C/C=N\O)C1, C13H22ClN4O4P

45
C[P@@](CCl)N1C[C@@H](C(=O)O)[C@@H]2NCC[C@@]2(NC(=O)C/C=N\O)C1
C -2.45 -1.29 0.31
C 0.44 -2.30 0.45
O 0.10 -3.10 -0.41
H -3.28 -1.10 -0.37
N 0.39 -2.13 3.70
H 2.58 -0.87 -0.57
N 0.14 0.40 -2.00
H 3.80 -0.46 -1.79
N -0.04 -1.03 0.55
C -1.53 0.85 0.27
H 3.11 0.90 -4.14
H 2.33 2.11 -3.12
H 0.52 1.51 0.53
C 0.74 -2.97 2.81
H 0.14 -0.55 1.42
N -1.89 0.63 1.66
C 2.85 -0.16 -1.34
H 1.99 -3.54 1.18
C -1.20 -0.57 -0.20
H -1.86 -0.22 -2.20
H 0.39 -0.29 4.04
H -0.96 2.17 -2.05
H -2.34 -1.26 2.49
C -0.09 1.75 -1.52
Cl 3.16 1.41 -0.51
C -0.39 1.80 -0.01
H 2.15 -1.84 1.69
O 0.79 -0.83 3.36
H 0.45 -3.99 3.03
O -1.80 3.55 0.88
H -3.75 -0.43 1.84
C -2.69 -0.62 1.68
H -0.66 -1.53 -2.07
H -2.42 1.42 2.01
P 1.56 -0.20 -2.67
O 0.27 4.06 0.20
H -0.04 4.93 0.49
C 2.16 1.20 -3.68
H -2.38 1.18 -0.34
C -0.93 -0.54 -1.70
C -0.74 3.20 0.42
H 1.44 1.39 -4.48
C 1.46 -2.66 1.53
H -2.31 -2.37 0.37
H 0.77 2.38 -1.74

Harmonic vibrations (cm^-1): 16, 26, 40, 44, 57, 61, 73, 85, 111, 114, 128, 152, 162, 173, 180, 201, 211, 223, 247, 249, 262, 284, 325, 341, 356, 370, 398, 404, 419, 447, 464, 496, 523, 570, 596, 611, 614, 633, 652, 674, 681, 704, 707, 723, 737, 768, 782, 786, 824, 853, 885, 896, 901, 912, 915, 920, 938, 942, 958, 976, 994, 1012, 1035, 1058, 1062, 1075, 1137, 1145, 1155, 1158, 1164, 1176, 1188, 1201, 1216, 1230, 1236, 1259, 1274, 1287, 1297, 1310, 1315, 1323, 1327, 1337, 1348, 1363, 1378, 1381, 1384, 1396, 1400, 1425, 1427, 1455, 1465, 1480, 1482, 1490, 1498, 1504, 1533, 1557, 1696, 1745, 1800, 2949, 2975, 2990, 3036, 3042, 3059, 3073, 3078, 3079, 3083, 3120, 3133, 3134, 3135, 3151, 3151, 3154, 3193, 3517, 3561, 3767, 3843
Zero-point energy: 230.5 kcal/mol
Entropy at 298.15 K (vibrations below 60 cm^-1 counted as 60): 684.3 J/(mol K)
Rotational constants (GHz): 0.266, 0.210, 0.169

C[P@@](CCl)N1C[C@H](C(=O)O)[C@@H]2NCC[C@]2(NC(=O)C/C=N/O)C1, C13H22ClN4O4P

45
C[P@@](CCl)N1C[C@H](C(=O)O)[C@@H]2NCC[C@]2(NC(=O)C/C=N/O)C1
C 3.16 -0.82 3.19
N -4.54 2.67 -0.60
H -4.15 1.42 1.53
H 2.30 -1.09 3.80
H -0.26 -2.22 0.59
N 0.28 -0.50 -2.30
H -0.54 2.11 -1.61
H 5.06 0.70 1.66
C -2.84 0.05 0.54
C 0.20 1.53 -1.07
H 2.08 -2.16 1.05
C 4.20 0.47 1.03
O 0.75 -4.27 -0.44
C 1.71 -1.40 0.36
H -4.88 4.09 -1.75
C 1.05 0.73 -2.06
O -2.61 -1.09 0.90
H -1.36 -1.26 -1.24
H -0.44 -0.33 1.79
H 0.80 2.21 -0.46
H 2.01 0.48 -1.62
H 0.91 -2.11 -2.53
H -5.07 0.84 -1.36
O -4.96 3.14 -1.85
C 0.72 -3.20 -0.99
H -4.90 -0.10 0.99
N 1.53 -0.11 1.02
C -0.51 0.47 -0.20
Cl 4.16 1.67 -0.29
H -2.18 1.79 -0.26
C -4.21 0.70 0.71
N -1.91 0.85 -0.03
C 0.39 -1.92 -0.23
H 3.95 -0.46 3.85
C -0.38 -0.85 -1.02
H 1.23 1.25 -2.99
H -0.44 -0.31 -2.98
O 1.03 -3.06 -2.28
H 2.45 -1.31 -0.44
P 2.68 0.55 2.06
H 0.17 1.32 1.65
H 3.52 -1.71 2.68
H 4.35 -0.51 0.57
C -4.67 1.40 -0.52
C 0.15 0.34 1.17

Harmonic vibrations (cm^-1): 12, 14, 37, 49, 54, 67, 80, 85, 99, 112, 137, 144, 160, 168, 180, 201, 215, 230, 248, 260, 277, 296, 312, 327, 338, 350, 369, 389, 400, 412, 433, 460, 484, 500, 561, 581, 632, 668, 668, 676, 690, 712, 730, 763, 777, 803, 811, 824, 855, 872, 885, 896, 899, 910, 927, 946, 962, 968, 984, 999, 1014, 1021, 1039, 1044, 1081, 1092, 1100, 1138, 1143, 1173, 1181, 1194, 1215, 1219, 1226, 1237, 1268, 1273, 1280, 1286, 1298, 1310, 1313, 1318, 1323, 1332, 1342, 1364, 1367, 1388, 1402, 1416, 1439, 1450, 1462, 1469, 1473, 1475, 1483, 1509, 1515, 1518, 1537, 1547, 1696, 1744, 1819, 3007, 3029, 3031, 3037, 3050, 3071, 3071, 3090, 3091, 3104, 3109, 3110, 3116, 3124, 3126, 3137, 3144, 3146, 3211, 3516, 3607, 3839
Zero-point energy: 230.4 kcal/mol
Entropy at 298.15 K (vibrations below 60 cm^-1 counted as 60): 688.5 J/(mol K)
Rotational constants (GHz): 0.293, 0.137, 0.122

C[P@@](CCl)c1ccc(C/N=C/c2cccc(/C=N/O)c2)cc1, C17H18ClN2OP

40
C[P@@](CCl)c1ccc(C/N=C/c2cccc(/C=N/O)c2)cc1
C 0.66 4.18 3.32
C -2.03 -5.14 -0.42
H 0.88 -7.89 1.92
C -2.65 -3.14 -1.61
H 1.75 6.51 0.55
C 0.01 2.83 -1.23
C -0.42 -3.36 -0.73
C 0.27 0.59 -2.35
C 1.24 6.22 1.46
N 0.08 -0.74 -1.79
H -0.15 4.71 -0.24
Cl -1.07 4.32 2.90
H 1.47 6.95 2.23
C 0.63 1.58 -1.28
H -2.26 -6.12 -0.03
H -0.76 3.07 -1.95
H 1.28 -4.93 0.60
H -0.63 0.93 -2.89
H 0.83 4.83 4.18
H 0.16 6.22 1.30
C 0.36 3.76 -0.26
H -3.39 -2.56 -2.14
O 1.19 -7.04 1.60
C -2.97 -4.40 -1.11
C 1.98 2.22 0.62
H -1.86 -0.77 -2.49
C 0.30 -5.37 0.49
N 0.05 -6.53 0.97
P 1.88 4.60 2.00
H -3.97 -4.80 -1.25
C -0.74 -4.62 -0.23
H 0.57 -2.95 -0.59
C 1.35 3.47 0.68
C 1.62 1.28 -0.34
H 1.08 0.52 -3.08
H 2.76 1.98 1.33
H 0.83 3.15 3.63
C -1.37 -2.61 -1.42
H 2.10 0.32 -0.37
C -1.05 -1.28 -1.95

Harmonic vibrations (cm^-1): 5, 14, 20, 26, 49, 67, 77, 93, 103, 146, 151, 161, 180, 192, 206, 231, 274, 280, 303, 314, 332, 348, 375, 392, 404, 410, 410, 453, 466, 487, 539, 590, 642, 644, 655, 661, 674, 704, 716, 732, 757, 788, 809, 817, 834, 855, 859, 905, 914, 925, 932, 961, 969, 970, 982, 990, 1003, 1004, 1014, 1024, 1038, 1062, 1111, 1123, 1132, 1164, 1180, 1189, 1206, 1233, 1234, 1243, 1269, 1294, 1304, 1318, 1322, 1335, 1348, 1370, 1406, 1431, 1438, 1438, 1467, 1481, 1484, 1492, 1522, 1536, 1607, 1630, 1649, 1652, 1681, 1704, 2985, 3006, 3040, 3051, 3078, 3125, 3128, 3136, 3146, 3165, 3170, 3175, 3191, 3197, 3198, 3202, 3214, 3841
Zero-point energy: 197.3 kcal/mol
Entropy at 298.15 K (vibrations below 60 cm^-1 counted as 60): 653.9 J/(mol K)
Rotational constants (GHz): 0.388, 0.077, 0.073